Tautomeric equilibria (calculated, gas phase, 298.15 K, from a machine-learned potential, ±0.5 kcal/mol)

tautomer A	tautomer B	ΔH (A to B) (kcal/mol)	ΔG (A to B) (kcal/mol)
COC(O)=C1CCC(CN)C1	COC(=O)C1CCC(CN)C1	-26.3	-25.1
COC(O)=C1CCC(F)C1	COC(=O)C1CCC(F)C1	-27.0	-26.4
COC(O)=C1CCC(N)C1	COC(=O)C1CCC(N)C1	-27.2	-26.8